## Calculated enthalpies of homolysis (isolated molecules, 298.15 K, ±0.5 kcal/mol)

### C#CCC(N)CC=O

bond: radicals formed | enthalpy of homolysis (kcal/mol)
C-C: C#C[CH2] + N[CH]CC=O | 72.5
C-C: C#CC[CH]N + [CH2]C=O | 77.6
C-C: C#CCC([CH2])N + [CH]=O | 85.0
C-N: C#CC[CH]CC=O + [NH2] | 88.5
C-H: C#CCC(N)C[C]=O + [H] | 89.8
C-H: C#C[CH]C(N)CC=O + [H] | 90.1
C-H: C#CC[C](N)CC=O + [H] | 91.7
C-H: C#CCC(N)[CH]C=O + [H] | 92.1
N-H: C#CCC([NH])CC=O + [H] | 101.3
C-C: [C]#C + [CH2]C(N)CC=O | 126.2
C-H: [C]#CCC(N)CC=O + [H] | 133.3

### C#CCC(N)CCC

C-C: C#C[CH2] + CCC[CH]N | 73.2
C-C: C#CC[CH]N + [CH2]CC | 83.2
C-N: C#CC[CH]CCC + [NH2] | 88.1
C-C: C#CCC([CH2])N + [CH2]C | 89.1
C-C: C#CCC(N)C[CH2] + [CH3] | 89.1
C-H: C#C[CH]C(N)CCC + [H] | 90.1
C-H: C#CC[C](N)CCC + [H] | 91.9
C-H: C#CCC(N)C[CH]C + [H] | 98.8
C-H: C#CCC(N)[CH]CC + [H] | 99.7
N-H: C#CCC([NH])CCC + [H] | 100.7
C-H: C#CCC(N)CC[CH2] + [H] | 101.9
C-C: [C]#C + [CH2]C(N)CCC | 126.8
C-H: [C]#CCC(N)CCC + [H] | 133.2

### C#CCC(N)CF

C-C: C#C[CH2] + N[CH]CF | 71.3
C-C: C#CC[CH]N + [CH2]F | 85.8
C-N: C#CC[CH]CF + [NH2] | 88.9
C-H: C#C[CH]C(N)CF + [H] | 89.7
C-H: C#CC[C](N)CF + [H] | 91.8
C-H: C#CCC(N)[CH]F + [H] | 100.3
N-H: C#CCC([NH])CF + [H] | 101.5
C-F: C#CCC([CH2])N + [F] | 113.4
C-C: [C]#C + [CH2]C(N)CF | 125.6
C-H: [C]#CCC(N)CF + [H] | 133.4

### C#CCC(N)COC(C)=O

C-C: C#C[CH2] + CC(=O)OC[CH]N | 70.0
C-C: C#CC[CH]N + [CH2]OC(C)=O | 83.5
C-N: C#CC[CH]COC(C)=O + [NH2] | 88.3
C-O: C#CCC([CH2])N + CC([O])=O | 89.5
C-H: C#C[CH]C(N)COC(C)=O + [H] | 90.0
C-H: C#CC[C](N)COC(C)=O + [H] | 90.8
C-C: C#CCC(N)CO[C]=O + [CH3] | 94.4
C-H: C#CCC(N)COC([CH2])=O + [H] | 98.8
C-O: C#CCC(N)C[O] + C[C]=O | 99.4
C-H: C#CCC(N)[CH]OC(C)=O + [H] | 99.5
N-H: C#CCC([NH])COC(C)=O + [H] | 101.4
C-C: [C]#C + [CH2]C(N)COC(C)=O | 126.2
C-H: [C]#CCC(N)COC(C)=O + [H] | 133.2

### C#CCC(N)CS

C-C: C#C[CH2] + N[CH]CS | 71.4
C-S: C#CCC([CH2])N + [SH] | 75.9
C-C: C#CC[CH]N + [CH2]S | 78.1
C-N: C#CC[CH]CS + [NH2] | 86.8
S-H: C#CCC(N)C[S] + [H] | 86.9
C-H: C#C[CH]C(N)CS + [H] | 89.6
C-H: C#CC[C](N)CS + [H] | 90.0
C-H: C#CCC(N)[CH]S + [H] | 95.0
N-H: C#CCC([NH])CS + [H] | 100.9
C-C: [C]#C + [CH2]C(N)CS | 126.0
C-H: [C]#CCC(N)CS + [H] | 133.0

### C#CCC(N)CSC

C-C: C#C[CH2] + CSC[CH]N | 71.0
C-S: C#CCC(N)C[S] + [CH3] | 73.4
C-S: C#CCC([CH2])N + C[S] | 74.1
C-C: C#CC[CH]N + [CH2]SC | 76.6
C-N: C#CC[CH]CSC + [NH2] | 87.2
C-H: C#C[CH]C(N)CSC + [H] | 89.5
C-H: C#CC[C](N)CSC + [H] | 90.2
C-H: C#CCC(N)CS[CH2] + [H] | 93.5
C-H: C#CCC(N)[CH]SC + [H] | 93.6
N-H: C#CCC([NH])CSC + [H] | 100.8
C-C: [C]#C + [CH2]C(N)CSC | 125.9
C-H: [C]#CCC(N)CSC + [H] | 133.3